## Conformers of CC(=O)[C@H](O)/C=C/c1ccc(F)cc1, computed (isolated molecules, atoms numbered as in the SMILES, hydrogens last, machine-learned potential, ±0.004 eV)

conformer	shape	ΔE (eV)
1	C1-C2-C4-O5 -179°; C2-C4-O5-H19 1°; C2-C4-C6-C7 -112°; C6-C7-C8-C9 -4°; hydrogen bond O5-H···O3 1.97 Å	0.000
2	C1-C2-C4-O5 179°; C2-C4-O5-H19 2°; C2-C4-C6-C7 -113°; C6-C7-C8-C9 -174°; hydrogen bond O5-H···O3 1.97 Å	0.001
3	C1-C2-C4-O5 178°; C2-C4-O5-H19 2°; C2-C4-C6-C7 114°; C6-C7-C8-C9 14°; hydrogen bond O5-H···O3 1.97 Å	0.002
4	C1-C2-C4-O5 -171°; C2-C4-O5-H19 -5°; C2-C4-C6-C7 -113°; C6-C7-C8-C9 -8°; hydrogen bond O5-H···O3 1.97 Å	0.006
5	C1-C2-C4-O5 -160°; C2-C4-O5-H19 -23°; C2-C4-C6-C7 13°; C6-C7-C8-C9 11°; hydrogen bond O5-H···O3 2.07 Å	0.095